Bond dissociation enthalpies, computed (gas phase, 298.15 K, from a machine-learned potential, ±2 kJ/mol)

COC1CCC(N(C)C)O1:

bond: radicals formed | bond dissociation enthalpy (kJ/mol)
C-N: C[N]C1CCC(OC)O1 + [CH3] (methyl radical) | 337
C-N: COC1CC[CH]O1 + C[N]C | 339
C-O: [CH3] (methyl radical) + CN(C)C1CCC([O])O1 | 357
C-O: C[O] (methoxy radical) + CN(C)C1CC[CH]O1 | 380
C-H: COC1CC[C](N(C)C)O1 + [H] (hydrogen atom) | 391
C-H: [CH2]N(C)C1CCC(OC)O1 + [H] (hydrogen atom) | 391
C-H: [CH2]OC1CCC(N(C)C)O1 + [H] (hydrogen atom) | 405
C-H: CO[C]1CCC(N(C)C)O1 + [H] (hydrogen atom) | 406
C-H: COC1C[CH]C(N(C)C)O1 + [H] (hydrogen atom) | 413
C-H: COC1[CH]CC(N(C)C)O1 + [H] (hydrogen atom) | 420

C#Cc1cccc(S(=O)(=O)NCS(C)(=O)=O)c1:

C-S: C#Cc1cccc(S(=O)(=O)N[CH2])c1 + C[S](=O)=O | 277
C-S: C#Cc1cccc(S(=O)(=O)NC[S](=O)=O)c1 + [CH3] (methyl radical) | 296
N-S: C#Cc1cccc([S](=O)=O)c1 + CS(=O)(=O)C[NH] | 311
C-S: C#Cc1c[c]ccc1 + CS(=O)(=O)CN[S](=O)=O | 360
C-N: C#Cc1cccc(S([NH])(=O)=O)c1 + [CH2]S(C)(=O)=O | 383
C-H: C#Cc1cccc(S(=O)(=O)N[CH]S(C)(=O)=O)c1 + [H] (hydrogen atom) | 392
C-H: C#Cc1cccc(S(=O)(=O)NCS([CH2])(=O)=O)c1 + [H] (hydrogen atom) | 438
N-H: C#Cc1cccc(S(=O)(=O)[N]CS(C)(=O)=O)c1 + [H] (hydrogen atom) | 438
C-H: C#Cc1c[c]cc(S(=O)(=O)NCS(C)(=O)=O)c1 + [H] (hydrogen atom) | 475
C-H: C#Cc1[c]ccc(S(=O)(=O)NCS(C)(=O)=O)c1 + [H] (hydrogen atom) | 479
C-H: C#Cc1cc[c]c(S(=O)(=O)NCS(C)(=O)=O)c1 + [H] (hydrogen atom) | 480
C-H: C#Cc1[c]c(S(=O)(=O)NCS(C)(=O)=O)ccc1 + [H] (hydrogen atom) | 483
C-H: [C]#Cc1cccc(S(=O)(=O)NCS(C)(=O)=O)c1 + [H] (hydrogen atom) | 553
C-C: [C]#C + CS(=O)(=O)CNS(=O)(=O)c1c[c]ccc1 | 584

CC(=O)OC1CC(Cl)OC1=O:

C-O: CC([O])=O + O=C1[CH]CC(Cl)O1 | 338
C-Cl: CC(=O)OC1C[CH]OC1=O + [Cl] (chlorine atom) | 347
C-H: CC(=O)O[C]1CC(Cl)OC1=O + [H] (hydrogen atom) | 388
C-C: [CH3] (methyl radical) + O=[C]OC1CC(Cl)OC1=O | 403
C-H: CC(=O)OC1C[C](Cl)OC1=O + [H] (hydrogen atom) | 409
C-H: [CH2]C(=O)OC1CC(Cl)OC1=O + [H] (hydrogen atom) | 413
C-O: C[C]=O (acetyl radical) + [O]C1CC(Cl)OC1=O | 421
C-H: CC(=O)OC1[CH]C(Cl)OC1=O + [H] (hydrogen atom) | 422